Calculated conformers (gas phase, atoms numbered as in the SMILES, hydrogens last, machine-learned potential, ±0.1 kcal/mol):

**NN[C@H]1CC[C@H]2[C@@H](/N=C/[C@H]3OCC[C@H]4CC[C@]4(/C=N/O)S3)C[C@@H]2S1**

conformer: shape, ΔE (kcal/mol)
- 1: H25-N1-N2-C3 -83°; N1-N2-C3-C4 179°; C6-C7-N8-C9 -140°; N8-C9-C10-O11 -149°; C16-C17-C18-N19 96°; N2 on C3 axial; C7 on C6 equatorial; C22 on C23 equatorial, 0.00
- 2: H25-N1-N2-C3 -84°; N1-N2-C3-C4 -179°; C6-C7-N8-C9 -137°; N8-C9-C10-O11 -1°; C16-C17-C18-N19 5°; N2 on C3 axial; C7 on C6 equatorial; C22 on C23 equatorial, 0.23
- 3: H25-N1-N2-C3 86°; N1-N2-C3-C4 174°; C6-C7-N8-C9 -131°; N8-C9-C10-O11 137°; C16-C17-C18-N19 -5°, 1.17
- 4: H25-N1-N2-C3 84°; N1-N2-C3-C4 -66°; C6-C7-N8-C9 -130°; N8-C9-C10-O11 132°; C16-C17-C18-N19 -124°, 1.63
- 5: H25-N1-N2-C3 154°; N1-N2-C3-C4 176°; C6-C7-N8-C9 -126°; N8-C9-C10-O11 141°; C16-C17-C18-N19 -6°, 3.01

**NN[C@H]1CC[C@H]2[C@@H](O)[C@H](S(N)(=O)=O)O[C@@H]21**

- 1: H16-N1-N2-C3 -91°; N1-N2-C3-C4 -67°; C6-C7-O8-H26 -172°; C7-C9-S10-N11 -168°; C9-S10-N11-H28 -69°, 0.00
- 2: H16-N1-N2-C3 80°; N1-N2-C3-C4 -180°; C6-C7-O8-H26 -173°; C7-C9-S10-N11 -165°; C9-S10-N11-H28 60°, 0.05
- 3: H16-N1-N2-C3 -157°; N1-N2-C3-C4 69°; C6-C7-O8-H26 -74°; C7-C9-S10-N11 -169°; C9-S10-N11-H28 -70°, 0.09
- 4: H16-N1-N2-C3 28°; N1-N2-C3-C4 -175°; C6-C7-O8-H26 -71°; C7-C9-S10-N11 69°; C9-S10-N11-H28 110°, 1.56
- 5: H16-N1-N2-C3 -33°; N1-N2-C3-C4 -68°; C6-C7-O8-H26 -174°; C7-C9-S10-N11 -175°; C9-S10-N11-H28 104°, 1.58

**NN[C@H]1CC[C@H]2[C@@H](O)[C@@H](S(N)(=O)=O)O[C@@H]21**

- 1: H16-N1-N2-C3 27°; N1-N2-C3-C4 -174°; C6-C7-O8-H26 179°; C7-C9-S10-N11 74°; C9-S10-N11-H28 130°; hydrogen bond O8-H···O13 2.10 Å, 0.00
- 2: H16-N1-N2-C3 86°; N1-N2-C3-C4 70°; C6-C7-O8-H26 68°; C7-C9-S10-N11 -56°; C9-S10-N11-H28 87°; hydrogen bond O8-H···O12 2.06 Å, 1.46
- 3: H16-N1-N2-C3 84°; N1-N2-C3-C4 175°; C6-C7-O8-H26 83°; C7-C9-S10-N11 177°; C9-S10-N11-H28 128°; hydrogen bond O8-H···O12 1.99 Å, 1.53
- 4: H16-N1-N2-C3 -85°; N1-N2-C3-C4 73°; C6-C7-O8-H26 126°; C7-C9-S10-N11 167°; C9-S10-N11-H28 -60°; hydrogen bond O8-H···O12 1.89 Å, 1.92
- 5: H16-N1-N2-C3 32°; N1-N2-C3-C4 73°; C6-C7-O8-H26 84°; C7-C9-S10-N11 176°; C9-S10-N11-H28 130°; hydrogen bond O8-H···O13 1.98 Å, 2.40